**Enthalpies of homolysis (computed, gas phase, 298.15 K, some bonds left out, from a machine-learned potential, ±0.02 eV)**

**N#CNCc1nnns1**

{"bond": "C-N", "radicals_formed": "N#C[NH] + [CH2]c1nnns1", "enthalpy_of_homolysis_ev": 2.805}
{"bond": "C-H", "radicals_formed": "N#CN[CH]c1nnns1 + hydrogen atom, [H]", "enthalpy_of_homolysis_ev": 3.489}
{"bond": "N-H", "radicals_formed": "N#C[N]Cc1nnns1 + hydrogen atom, [H]", "enthalpy_of_homolysis_ev": 4.086}
{"bond": "C-C", "radicals_formed": "[CH2]NC#N + [c]1nnns1", "enthalpy_of_homolysis_ev": 4.374}
{"bond": "C-N", "radicals_formed": "[C]#N + [NH]Cc1nnns1", "enthalpy_of_homolysis_ev": 4.784}

**N#CNNc1nnon1**

{"bond": "N-H", "radicals_formed": "N#CN[N]c1nnon1 + hydrogen atom, [H]", "enthalpy_of_homolysis_ev": 3.463}
{"bond": "N-H", "radicals_formed": "N#C[N]Nc1nnon1 + hydrogen atom, [H]", "enthalpy_of_homolysis_ev": 3.465}
{"bond": "C-N", "radicals_formed": "[C]#N + [NH]Nc1nnon1", "enthalpy_of_homolysis_ev": 3.883}
{"bond": "C-N", "radicals_formed": "N#CN[NH] + [c]1nnon1", "enthalpy_of_homolysis_ev": 4.064}

**N#CNS(=O)(=O)C1CC1**

{"bond": "N-S", "radicals_formed": "N#C[NH] + O=[S](=O)C1CC1", "enthalpy_of_homolysis_ev": 2.667}
{"bond": "C-S", "radicals_formed": "N#CN[S](=O)=O + [CH]1CC1", "enthalpy_of_homolysis_ev": 3.819}
{"bond": "N-H", "radicals_formed": "N#C[N]S(=O)(=O)C1CC1 + hydrogen atom, [H]", "enthalpy_of_homolysis_ev": 4.184}
{"bond": "C-H", "radicals_formed": "N#CNS(=O)(=O)[C]1CC1 + hydrogen atom, [H]", "enthalpy_of_homolysis_ev": 4.752}
{"bond": "C-H", "radicals_formed": "N#CNS(=O)(=O)C1[CH]C1 + hydrogen atom, [H]", "enthalpy_of_homolysis_ev": 4.763}
{"bond": "C-N", "radicals_formed": "[C]#N + [NH]S(=O)(=O)C1CC1", "enthalpy_of_homolysis_ev": 4.787}